## Bond lengths and angles, calculated (isolated molecules, atoms numbered as in the SMILES, hydrogens last)

### CC(=O)[C@@H](F)NC(=O)c1ccccc1

{"bond": "C1-C2", "length_angstrom": 1.497}
{"bond": "C2=O3", "length_angstrom": 1.209}
{"bond": "C2-C4", "length_angstrom": 1.533}
{"bond": "C4-F5", "length_angstrom": 1.396}
{"bond": "C4-N6", "length_angstrom": 1.403}
{"bond": "N6-C7", "length_angstrom": 1.376}
{"bond": "C7=O8", "length_angstrom": 1.215}
{"bond": "C7-C9", "length_angstrom": 1.492}
{"bond": "C9:C10", "length_angstrom": 1.394}
{"bond": "C10:C11", "length_angstrom": 1.388}
{"bond": "C11:C12", "length_angstrom": 1.392}
{"bond": "C12:C13", "length_angstrom": 1.390}
{"bond": "C13:C14", "length_angstrom": 1.390}
{"bond": "C14:C9", "length_angstrom": 1.395}

{"angle": "C1-C2-O3", "value_degrees": 123.8}
{"angle": "C1-C2-C4", "value_degrees": 116.2}
{"angle": "O3-C2-C4", "value_degrees": 120.1}
{"angle": "C2-C4-F5", "value_degrees": 106.1}
{"angle": "C2-C4-N6", "value_degrees": 110.4}
{"angle": "F5-C4-N6", "value_degrees": 111.5}
{"angle": "C4-N6-C7", "value_degrees": 120.5}
{"angle": "N6-C7-O8", "value_degrees": 121.8}
{"angle": "N6-C7-C9", "value_degrees": 115.7}
{"angle": "O8-C7-C9", "value_degrees": 122.5}
{"angle": "C7-C9-C10", "value_degrees": 117.4}
{"angle": "C7-C9-C14", "value_degrees": 122.8}
{"angle": "C10-C9-C14", "value_degrees": 119.8}
{"angle": "C9-C10-C11", "value_degrees": 120.1}

### CC(=O)[C@@H](NC(=O)c1ccccc1)S(C)(=O)=O

{"bond": "C1-C2", "length_angstrom": 1.495}
{"bond": "C2=O3", "length_angstrom": 1.209}
{"bond": "C2-C4", "length_angstrom": 1.538}
{"bond": "C4-N5", "length_angstrom": 1.424}
{"bond": "N5-C6", "length_angstrom": 1.368}
{"bond": "C6=O7", "length_angstrom": 1.221}
{"bond": "C6-C8", "length_angstrom": 1.491}
{"bond": "C8:C9", "length_angstrom": 1.394}
{"bond": "C9:C10", "length_angstrom": 1.388}
{"bond": "C10:C11", "length_angstrom": 1.392}
{"bond": "C11:C12", "length_angstrom": 1.390}
{"bond": "C12:C13", "length_angstrom": 1.390}
{"bond": "C4-S14", "length_angstrom": 1.823}
{"bond": "S14-C15", "length_angstrom": 1.762}
{"bond": "S14=O16", "length_angstrom": 1.434}
{"bond": "S14=O17", "length_angstrom": 1.435}
{"bond": "C13:C8", "length_angstrom": 1.395}

{"angle": "C1-C2-O3", "value_degrees": 123.6}
{"angle": "C1-C2-C4", "value_degrees": 118.1}
{"angle": "O3-C2-C4", "value_degrees": 118.3}
{"angle": "C2-C4-N5", "value_degrees": 109.5}
{"angle": "C2-C4-S14", "value_degrees": 108.3}
{"angle": "N5-C4-S14", "value_degrees": 111.1}
{"angle": "C4-N5-C6", "value_degrees": 120.3}
{"angle": "N5-C6-O7", "value_degrees": 121.5}
{"angle": "N5-C6-C8", "value_degrees": 116.1}
{"angle": "O7-C6-C8", "value_degrees": 122.4}
{"angle": "C6-C8-C9", "value_degrees": 117.3}
{"angle": "C6-C8-C13", "value_degrees": 122.9}
{"angle": "C9-C8-C13", "value_degrees": 119.8}
{"angle": "C8-C9-C10", "value_degrees": 120.1}